Calculated positions (Å), relaxed molecules. Atoms in no particular order

C1: at (-1.232, 0.682, -1.651)
H2: at (1.654, -3.549, 1.838)
H3: at (-0.772, 3.197, -1.003)
H4: at (0.245, -1.573, 2.312)
H5: at (0.778, -0.927, -0.692)
H6: at (-1.033, 2.829, 0.713)
C7: at (0.665, -1.751, 1.331)
C8: at (-0.700, 1.116, -0.503)
H9: at (-1.520, 1.380, -2.423)
H10: at (-1.432, -0.369, -1.810)
C11: at (-0.469, 2.558, -0.178)
H12: at (0.584, 2.734, 0.040)
H13: at (1.841, -2.983, 0.088)
C14: at (0.352, -0.769, 0.304)
C15: at (1.428, -2.819, 1.075)
N16: at (-0.388, 0.240, 0.557)

Bonds of each atom but hydrogen, with their lengths:
C1: C8 1.338, H9 1.080, H10 1.082
C7: H4 1.082, C14 1.455, C15 1.337
C8: C1 1.338, C11 1.496, N16 1.410
C11: H3 1.087, H6 1.089, C8 1.496, H12 1.090
C14: H5 1.095, C7 1.455, N16 1.277
C15: H2 1.080, C7 1.337, H13 1.082
N16: C8 1.410, C14 1.277

Double bonds: C1=C8, C7=C15, C14=N16

SMILES: C=C/C=N/C(=C)C

Atoms in the order of the SMILES: C15, C7, C14, N16, C8, C1, C11

H1: at (-2.592, -0.100, -1.240)
H2: at (-0.344, 3.238, 2.456)
O3: at (-2.023, 2.189, -2.020)
H4: at (-0.194, -3.384, 0.102)
C5: at (-0.738, -0.967, -0.834)
C6: at (0.878, -3.289, 0.029)
H7: at (-1.762, 2.243, 2.833)
H8: at (-0.122, 1.612, 3.160)
O9: at (-2.029, 3.171, 0.424)
C10: at (-1.539, 0.083, -1.056)
C11: at (-0.728, 2.223, 2.502)
H12: at (3.318, -1.259, 0.318)
C13: at (-1.336, 2.195, 0.260)
H14: at (3.454, -2.967, -0.144)
C15: at (1.486, -2.150, -0.323)
H16: at (-1.190, -1.947, -0.857)
O17: at (1.343, 0.156, -0.692)
O18: at (-0.632, 1.601, 1.212)
H19: at (-2.406, 2.939, -1.546)
H20: at (-0.130, 1.650, -1.386)
H21: at (3.295, -1.696, -1.372)
H22: at (1.463, -4.165, 0.280)
C23: at (0.728, -0.896, -0.619)
C24: at (-1.177, 1.538, -1.105)
C25: at (2.977, -2.018, -0.381)

Bonds of each atom but hydrogen, with their lengths:
O3: H19 0.966, C24 1.406
C5: C10 1.339, H16 1.079, C23 1.483
C6: H4 1.079, C15 1.338, H22 1.083
O9: C13 1.208
C10: H1 1.085, C5 1.339, C24 1.500
C11: H2 1.086, H7 1.086, H8 1.083, O18 1.435
C13: O9 1.208, O18 1.325, C24 1.523
C15: C6 1.338, C23 1.495, C25 1.498
O17: C23 1.221
O18: C11 1.435, C13 1.325
C23: C5 1.483, C15 1.495, O17 1.221
C24: O3 1.406, C10 1.500, C13 1.523, H20 1.090
C25: H12 1.087, H14 1.088, C15 1.498, H21 1.089

Double bonds: C5=C10, C6=C15, O9=C13, O17=C23

SMILES: C=C(C)C(=O)/C=C\[C@@H](O)C(=O)OC

Atoms in the order of the SMILES: C6, C15, C25, C23, O17, C5, C10, C24, O3, C13, O9, O18, C11

H1: at (-0.875, 0.279, -3.551)
C2: at (-1.171, -0.693, -0.958)
C3: at (-1.751, -1.345, 0.303)
H4: at (2.085, -2.988, 2.383)
N5: at (2.949, -1.374, 5.342)
H6: at (2.057, 1.028, -2.775)
C7: at (0.101, -0.474, 3.509)
H8: at (1.160, 3.170, -2.365)
H9: at (-1.912, -0.733, -1.757)
C10: at (-0.757, -1.375, 1.432)
Br11: at (-2.297, 1.832, -0.344)
H12: at (0.389, -2.983, 0.588)
C13: at (0.488, 2.789, -1.597)
C14: at (-0.848, -0.477, 2.495)
H15: at (1.932, 0.489, -1.100)
H16: at (-0.385, 3.437, -1.554)
H17: at (-0.311, -1.283, -1.282)
C18: at (0.309, -2.277, 1.405)
C19: at (0.104, 1.346, -1.923)
C20: at (1.162, -1.378, 3.465)
H21: at (1.227, -0.476, -2.404)
C22: at (1.403, 0.539, -2.053)
H23: at (-2.646, -0.807, 0.613)
H24: at (1.003, 2.847, -0.636)
H25: at (-2.050, -2.364, 0.054)
C26: at (1.264, -2.286, 2.408)
C27: at (-0.705, 0.740, -0.763)
C28: at (2.149, -1.377, 4.505)
C29: at (-0.661, 1.302, -3.243)
H30: at (-0.062, 1.767, -4.027)
H31: at (0.027, 0.225, 4.329)
H32: at (-0.112, 0.822, 0.148)
H33: at (-1.666, 0.230, 2.523)
H34: at (-1.603, 1.845, -3.169)

Bonds of each atom but hydrogen, with their lengths:
C2: C3 1.534, H9 1.090, H17 1.092, C27 1.519
C3: C2 1.534, C10 1.505, H23 1.089, H25 1.091
N5: C28 1.158
C7: C14 1.389, C20 1.395, H31 1.080
C10: C3 1.505, C14 1.395, C18 1.397
Br11: C27 1.975
C13: H8 1.089, H16 1.088, C19 1.528, H24 1.092
C14: C7 1.389, C10 1.395, H33 1.082
C18: C10 1.397, H12 1.083, C26 1.385
C19: C13 1.528, C22 1.535, C27 1.539, C29 1.526
C20: C7 1.395, C26 1.397, C28 1.434
C22: H6 1.090, H15 1.091, C19 1.535, H21 1.088
C26: H4 1.080, C18 1.385, C20 1.397
C27: C2 1.519, Br11 1.975, C19 1.539, H32 1.090
C28: N5 1.158, C20 1.434
C29: H1 1.090, C19 1.526, H30 1.091, H34 1.090

Triple bond: N5#C28
Aromatic bonds: C7:C14, C7:C20, C10:C14, C10:C18, C18:C26, C20:C26

SMILES: CC(C)(C)[C@@H](Br)CCc1ccc(C#N)cc1

Atoms in the order of the SMILES: C22, C19, C29, C13, C27, Br11, C2, C3, C10, C14, C7, C20, C28, N5, C26, C18

H1: at (-0.663, -1.409, -3.294)
H2: at (-2.343, -1.352, -2.760)
C3: at (1.610, 0.784, 1.830)
C4: at (-0.657, 0.182, -0.495)
C5: at (-1.320, -1.523, -2.434)
H6: at (2.165, 1.516, 1.246)
H7: at (-1.244, -2.549, -2.081)
H8: at (1.809, -0.397, 3.254)
C9: at (-0.954, -0.588, -1.375)
C10: at (-0.290, 1.125, 0.562)
N11: at (0.406, 0.456, 1.653)
H12: at (0.311, 1.934, 0.129)
H13: at (-1.196, 1.576, 0.967)
O14: at (2.368, 0.243, 2.798)

Bonds of each atom but hydrogen, with their lengths:
C3: H6 1.089, N11 1.260, O14 1.343
C4: C9 1.206, C10 1.463
C5: H1 1.088, H2 1.087, H7 1.088, C9 1.459
C9: C4 1.206, C5 1.459
C10: C4 1.463, N11 1.457, H12 1.097, H13 1.090
N11: C3 1.260, C10 1.457
O14: C3 1.343, H8 0.964

Double bond: C3=N11
Triple bond: C4#C9

SMILES: CC#CC/N=C/O

Atoms in the order of the SMILES: C5, C9, C4, C10, N11, C3, O14